**Reaction energies, computed (gas phase, 298.15 K, ±0.4 to 0.9 kcal/mol)**

reaction: type; ΔH (kcal/mol); Gibbs energy of reaction (kcal/mol); log10 K
CC(C)Br + chlorine, ClCl → CC(C)(Cl)Br + hydrogen chloride, Cl: chlorination of a saturated carbon; -28.1; -27.3; 20.0
CC(C)C(C)Br + chlorine, ClCl → CC(Br)C(C)(C)Cl + hydrogen chloride, Cl: chlorination of a saturated carbon; -32.1; -31.1; 22.8
CC(C)CC(Br)c1ccc(N)cc1 + nitric acid, O[N+](=O)[O-] → CC(C)CC(Br)c1ccc(N)c([N+](=O)[O-])c1 + water, O: nitration of the aromatic ring with nitric acid; -32.1; -30.2; 22.1
CCC(Br)C(F)F + ammonia, N → CCC(N)C(F)F + hydrogen bromide, Br: exchange of bromine for amino; 2.0; 2.6; -1.9
CCC(Br)C1CC1 + ammonia, N → CCC(N)C1CC1 + hydrogen bromide, Br: exchange of bromine for amino; 5.8; 6.5; -4.8
CCC(Br)CC#N + methane, C → acetonitrile, CC#N + CCC(C)Br: exchange of groups with methane; 0.2; -0.9; 0.7
CCC(Br)CC1CC1 + hydrogen, [H][H] → CCC(Br)CC(C)C: opening of the three-membered ring with hydrogen; -37.5; -29.4; 21.5
CCC(Br)CC1CO1 → CCC=CC1CO1 + hydrogen bromide, Br: loss of hydrogen bromide; 18.4; 7.3; -5.4